# Computed binding of pairs of molecules (gas phase, best geometry found, against the relaxed molecules far apart, ±0.4 kJ/mol)

| pair | binding energy (kJ/mol) |
| --- | --- |
| CSSC with CC(C)C | 10.7 |
| CO[C@@H](O)CCl with c1cc[nH]c1 | 19.0 |
| O=C=NCCl with c1ccsc1 | 23.3 |
| N/N=C/[SiH3] with N | 28.5 |
| C/N=C/Br with CC(=O)O | 41.2 |
| N#C[C@@H](O)S with O=c1cccc[nH]1 | 55.3 |